Conformers (calculated, isolated molecules, atoms numbered as in the SMILES, hydrogens last, from a machine-learned potential, ±0.1 kcal/mol)

N#Cc1ccc([C@@H](C=O)/C=C\[N+](=O)[O-])cc1:

conformer,shape,energy above the lowest (kcal/mol)
1,C5-C6-C7-C8 123°; C6-C7-C8-O9 113°; C6-C7-C10-C11 87°; C10-C11-N12-O13 175°,0.00
2,C5-C6-C7-C8 117°; C6-C7-C8-O9 115°; C6-C7-C10-C11 82°; C10-C11-N12-O13 0°,0.02

C=C/C=C(/CCl)C(=O)c1ccccc1:

conformer,shape,energy above the lowest (kcal/mol)
1,C1-C2-C3-C4 -180°; C3-C4-C5-Cl6 113°; C3-C4-C7-O8 124°; C4-C7-C9-C10 163°,0.00
2,C1-C2-C3-C4 179°; C3-C4-C5-Cl6 6°; C3-C4-C7-O8 129°; C4-C7-C9-C10 166°,1.36
3,C1-C2-C3-C4 179°; C3-C4-C5-Cl6 -117°; C3-C4-C7-O8 49°; C4-C7-C9-C10 -152°,1.88

C=C/C=C(\CCl)C(=O)c1ccccc1:

conformer,shape,energy above the lowest (kcal/mol)
1,C1-C2-C3-C4 -177°; C3-C4-C5-Cl6 -94°; C3-C4-C7-O8 -148°; C4-C7-C9-C10 34°,0.00
2,C1-C2-C3-C4 -40°; C3-C4-C5-Cl6 101°; C3-C4-C7-O8 146°; C4-C7-C9-C10 151°,2.18
3,C1-C2-C3-C4 -178°; C3-C4-C5-Cl6 -111°; C3-C4-C7-O8 34°; C4-C7-C9-C10 38°,3.07

CO[C@@H]1CC[C@@H](N)[C@H](C(C)C)C1:

conformer,shape,energy above the lowest (kcal/mol)
1,C1-O2-C3-C4 -75°; C5-C6-N7-H22 -53°; C6-C8-C9-C10 174°; O2 on C3 equatorial; N7 on C6 equatorial; C9 on C8 equatorial,0.00
2,C1-O2-C3-C4 -164°; C5-C6-N7-H22 61°; C6-C8-C9-C10 172°; O2 on C3 equatorial; N7 on C6 equatorial; C9 on C8 equatorial,0.30
3,C1-O2-C3-C4 -166°; C5-C6-N7-H22 -52°; C6-C8-C9-C10 -43°; O2 on C3 equatorial; N7 on C6 equatorial; C9 on C8 equatorial,1.40
4,C1-O2-C3-C4 -73°; C5-C6-N7-H22 -51°; C6-C8-C9-C10 -41°; O2 on C3 equatorial; N7 on C6 equatorial; C9 on C8 equatorial,1.93
5,C1-O2-C3-C4 68°; C5-C6-N7-H22 -169°; C6-C8-C9-C10 -60°; O2 on C3 equatorial; N7 on C6 equatorial; C9 on C8 equatorial,2.10

CO[C@@H]1CC[C@H](N)[C@H](C(C)C)C1:

conformer,shape,energy above the lowest (kcal/mol)
1,C1-O2-C3-C4 -166°; C5-C6-N7-H22 172°; C6-C8-C9-C10 51°; O2 on C3 equatorial; N7 on C6 axial; C9 on C8 equatorial,0.00
2,C1-O2-C3-C4 -72°; C5-C6-N7-H22 173°; C6-C8-C9-C10 51°; O2 on C3 equatorial; N7 on C6 axial; C9 on C8 equatorial,0.30
3,C1-O2-C3-C4 -166°; C5-C6-N7-H22 168°; C6-C8-C9-C10 146°; O2 on C3 equatorial; N7 on C6 axial; C9 on C8 equatorial,1.52
4,C1-O2-C3-C4 68°; C5-C6-N7-H22 173°; C6-C8-C9-C10 51°; O2 on C3 equatorial; N7 on C6 axial; C9 on C8 equatorial,1.60
5,C1-O2-C3-C4 -74°; C5-C6-N7-H22 -58°; C6-C8-C9-C10 149°; O2 on C3 equatorial; N7 on C6 axial; C9 on C8 equatorial,1.71

N=C(O)Cc1ccc(Cl)cc1:

conformer,shape,energy above the lowest (kcal/mol)
1,N1-C2-O3-H13 0°; N1-C2-C4-C5 2°; C2-C4-C5-C6 88°,0.00
2,N1-C2-O3-H13 -170°; N1-C2-C4-C5 131°; C2-C4-C5-C6 110°,3.62
3,N1-C2-O3-H13 -2°; N1-C2-C4-C5 104°; C2-C4-C5-C6 99°,4.00